Computed deprotonation enthalpy by substituent (gas phase, 298.15 K, from a machine-learned potential, ±2 kJ/mol)

substituent,molecule,product,deprotonation enthalpy (kJ/mol)
nitro,C=CCCCC[N+](=O)[O-],C=CCCC[CH-][N+](=O)[O-],1482
peroxycarboxy,C=CCCCCC(=O)OO,C=CCCC[CH-]C(=O)OO,1499
formyl,C=CCCCCC=O,C=CCCC[CH-]C=O,1512
acetyl,C=CCCCCC(C)=O,C=CCCC[CH-]C(C)=O,1523
methylsulfonyl,C=CCCCCS(C)(=O)=O,C=CCCC[CH-]S(C)(=O)=O,1532
carboxy,C=CCCCCC(=O)O,C=CCCC[CH-]C(=O)O,1534
cyano,C=CCCCCC#N,C=CCCC[CH-]C#N,1560
carbamoyl,C=CCCCCC(N)=O,C=CCCC[CH-]C(N)=O,1562